Computed forces (±0.009 eV/Å), one bond to hydrogen stretched or pressed. Atoms in the order of the SMILES, hydrogens last

molecule                         bond     relaxed length (Å)  length (Å)  force on H, away from its neighbour (eV/Å)  energy above the relaxed shape (eV)
NC(=O)/C=C/C(=O)CC(F)(F)F        N1–H14   1.001               1.101       -3.468                                      0.193
[O-]/[O+]=C\Oc1ccccc1            C7–H13   1.080               1.296       -4.214                                      0.556
N#CC/C=N\CCF                     C3–H10   1.090               1.417       -4.511                                      0.996
C=C[C@H](Cc1ccc(C#N)cc1)OC(C)=O  C15–H29  1.084               0.953       6.637                                       0.382
N#C[C@H](c1ccccc1)C(F)(F)F       C8–H18   1.081               1.405       -4.793                                      1.048
COCCO[SiH2]c1ccc(Cl)cc1          Si6–H21  1.474               1.623       -1.948                                      0.160